**Calculated reaction enthalpies from bond strengths (gas phase, 298.15 K, bond dissociation enthalpies in kJ/mol, ±2 kJ/mol)**

CC(C)(C)CC=O + bromine (BrBr) → hydrogen bromide (Br) + CC(C)(C)C(Br)C=O: ΔH -46 kJ/mol
  broken: H-C in CC(C)(C)CC=O 382, Br-Br in bromine (BrBr) 192
  formed: H-Br in hydrogen bromide (Br) 365, C-Br in CC(C)(C)C(Br)C=O 255

acetone (CC(C)=O) + bromine (BrBr) → bromomethane (CBr) + CC(=O)Br: ΔH -40 kJ/mol
  broken: C-C in acetone (CC(C)=O) 352, Br-Br in bromine (BrBr) 192
  formed: C-Br in bromomethane (CBr) 294, C-Br in CC(=O)Br 290

CC(C)CC(=O)CC(=O)O + methane (C) → isobutane (CC(C)C) + CC(=O)CC(=O)O: ΔH 13 kJ/mol
  broken: C-C in CC(C)CC(=O)CC(=O)O 348, C-H in methane (C) 438
  formed: C-C in isobutane (CC(C)C) 369, C-H in CC(=O)CC(=O)O 404